Computed reaction enthalpies from bond strengths (isolated molecules, 298.15 K, bond dissociation enthalpies in kcal/mol, machine-learned potential, ±0.5 kcal/mol)

C#Cc1nc(C(C)=O)c[nH]1 + hydrogen sulfide, S -> CC(=O)S + C#Cc1ncc[nH]1
Broken: C-C in C#Cc1nc(C(C)=O)c[nH]1 105.4, S-H in hydrogen sulfide, S 90.9
Formed: C-S in CC(=O)S 74.1, C-H in C#Cc1ncc[nH]1 117.6
ΔH = 196.3 - 191.7 = 4.6 kcal/mol

C#Cc1nc(C(C)C)c[nH]1 + chlorine, ClCl -> C#Cc1nc(C(C)(C)Cl)c[nH]1 + hydrogen chloride, Cl
Broken: C-H in C#Cc1nc(C(C)C)c[nH]1 87.0, Cl-Cl in chlorine, ClCl 57.8
Formed: C-Cl in C#Cc1nc(C(C)(C)Cl)c[nH]1 74.7, H-Cl in hydrogen chloride, Cl 103.0
ΔH = 144.8 - 177.7 = -32.9 kcal/mol